Molecules relaxed and distorted, calculated positions (Å). Atoms in the order of the SMILES, hydrogens last

# O=[N+]([O-])c1ccc(C2=C[C@H]2C(F)F)cc1

10.14 eV higher:
atom,x (Å),y (Å),z (Å)
O1,-0.11,-4.92,0.44
N2,-1.07,-3.95,0.08
O3,-2.34,-4.23,-0.15
C4,-0.54,-2.76,0.31
C5,-1.11,-1.65,-0.15
C6,-0.89,-0.17,-0.16
C7,0.37,0.04,0.09
C8,0.67,1.58,0.28
C9,1.63,2.33,0.57
C10,0.09,2.91,0.28
C11,0.14,3.30,-1.33
F12,0.33,4.52,-1.29
F13,-1.19,2.92,-1.61
C14,1.26,-0.92,0.69
C15,0.86,-2.33,0.72
H16,-2.41,-1.77,-0.58
H17,-1.75,0.56,-0.38
H18,2.87,2.41,0.87
H19,-0.34,3.34,0.80
H20,0.69,2.76,-2.01
H21,2.10,-0.61,1.21
H22,1.36,-3.18,1.11

Relaxed:
atom,x (Å),y (Å),z (Å)
O1,-0.21,-4.86,0.56
N2,-1.00,-4.00,0.23
O3,-2.15,-4.21,-0.13
C4,-0.55,-2.60,0.26
C5,-1.43,-1.61,-0.14
C6,-0.99,-0.29,-0.11
C7,0.31,0.01,0.31
C8,0.74,1.39,0.34
C9,1.63,2.31,0.55
C10,0.27,2.80,0.13
C11,0.06,3.29,-1.26
F12,0.21,4.64,-1.32
F13,-1.23,3.03,-1.66
C14,1.17,-1.02,0.70
C15,0.75,-2.33,0.67
H16,-2.43,-1.87,-0.46
H17,-1.65,0.51,-0.41
H18,2.61,2.62,0.86
H19,-0.40,3.26,0.86
H20,0.73,2.84,-1.98
H21,2.17,-0.77,1.02
H22,1.39,-3.15,0.97

# CCC[C@](O)(Br)OC

Relaxed:
atom,x (Å),y (Å),z (Å)
C1,-1.06,1.50,-1.84
C2,-0.20,1.17,-0.62
C3,0.30,-0.27,-0.69
C4,1.14,-0.64,0.51
O5,2.27,0.11,0.53
Br6,1.68,-2.61,0.27
O7,0.53,-0.53,1.74
C8,-0.72,-1.18,1.90
H9,-0.49,1.37,-2.76
H10,-1.94,0.86,-1.89
H11,-1.40,2.54,-1.80
H12,0.65,1.84,-0.57
H13,-0.78,1.31,0.29
H14,0.92,-0.42,-1.57
H15,-0.53,-0.97,-0.77
H16,2.71,-0.05,1.38
H17,-0.63,-2.24,1.65
H18,-0.97,-1.07,2.95
H19,-1.49,-0.71,1.29

1.41 eV higher:
atom,x (Å),y (Å),z (Å)
C1,-1.06,1.50,-1.84
C2,-0.20,1.17,-0.62
C3,0.30,-0.27,-0.69
C4,0.91,-0.79,0.51
O5,2.27,0.11,0.53
Br6,1.68,-2.61,0.27
O7,0.53,-0.53,1.74
C8,-0.72,-1.18,1.90
H9,-0.49,1.37,-2.76
H10,-1.94,0.86,-1.89
H11,-1.40,2.54,-1.80
H12,0.65,1.84,-0.57
H13,-0.78,1.31,0.29
H14,0.92,-0.42,-1.57
H15,-0.53,-0.97,-0.77
H16,2.71,-0.05,1.38
H17,-0.63,-2.24,1.65
H18,-0.97,-1.07,2.95
H19,-1.49,-0.71,1.29